**Electron affinities of radicals (computed, gas phase, 298.15 K, machine-learned potential, ±0.5 kcal/mol)**

{"radical": "C=CC(C[O])SC#N", "anion": "C=CC(C[O-])SC#N", "electron_affinity_kcal_per_mol": 66.9}
{"radical": "CCOC(=O)[CH]OC", "anion": "CCOC(=O)[CH-]OC", "electron_affinity_kcal_per_mol": 30.8}
{"radical": "[O]c1ccc(C=O)nc1", "anion": "O=Cc1ccc([O-])cn1", "electron_affinity_kcal_per_mol": 74.7}
{"radical": "CSc1cc([S])no1", "anion": "CSc1cc([S-])no1", "electron_affinity_kcal_per_mol": 65.9}
{"radical": "CCOS([O])(=O)=O", "anion": "CCOS(=O)(=O)[O-]", "electron_affinity_kcal_per_mol": 108.9}
{"radical": "[NH]Nc1nc(C=O)ns1", "anion": "[NH-]Nc1nc(C=O)ns1", "electron_affinity_kcal_per_mol": 40.3}
{"radical": "N[N]c1nc(C=O)ns1", "anion": "N[N-]c1nc(C=O)ns1", "electron_affinity_kcal_per_mol": 54.4}
{"radical": "[CH2]C(=O)NC=CO", "anion": "[CH2-]C(=O)NC=CO", "electron_affinity_kcal_per_mol": 47.8}
{"radical": "CC(=O)[N]C=CO", "anion": "CC(=O)[N-]C=CO", "electron_affinity_kcal_per_mol": 54.5}
{"radical": "CC(=O)NC=C[O]", "anion": "CC(=O)NC=C[O-]", "electron_affinity_kcal_per_mol": 43.0}